Heats of reaction (computed, gas phase, 298.15 K, ±3 kJ/mol)

reaction,type,reaction enthalpy (kJ/mol),Gibbs energy of reaction (kJ/mol)
Fc1cc(C2CC2)no1 + O[N+](=O)[O-] (nitric acid) ⇌ O=[N+]([O-])c1c(C2CC2)noc1F + O (water),nitration of the aromatic ring with nitric acid,-90.1,-84.4
N#Cc1cc(-c2ccccc2)no1 + O[N+](=O)[O-] (nitric acid) ⇌ N#Cc1cc(-c2ccc([N+](=O)[O-])cc2)no1 + O (water),nitration of the aromatic ring with nitric acid,-121.1,-115.2
N#Cc1cc(C(=O)O)on1 + ClCl (chlorine) ⇌ N#Cc1noc(C(=O)O)c1Cl + Cl (hydrogen chloride),chlorination of the aromatic ring,-91.4,-89.4
N#Cc1cc(C(F)(F)F)no1 + C (methane) ⇌ C#N (hydrogen cyanide) + Cc1cc(C(F)(F)F)no1,exchange of groups with methane,-10.4,-13.5
N#Cc1cc(C2CC2)no1 + C (methane) ⇌ C#N (hydrogen cyanide) + Cc1cc(C2CC2)no1,exchange of groups with methane,2.8,-0.5
N#Cc1cc(CO)no1 + ClCl (chlorine) ⇌ N#Cc1onc(CO)c1Cl + Cl (hydrogen chloride),chlorination of the aromatic ring,-96.6,-94.1
N#Cc1cc(Cc2ccccc2)on1 + ClCl (chlorine) ⇌ N#Cc1cc(C(Cl)c2ccccc2)on1 + Cl (hydrogen chloride),chlorination of a saturated carbon,-103.6,-100.4
N#Cc1cc(Cl)no1 + C (methane) ⇌ C#N (hydrogen cyanide) + Cc1cc(Cl)no1,exchange of groups with methane,-7.3,-10.5
N#Cc1cc(Cl)on1 + ClCl (chlorine) ⇌ N#Cc1noc(Cl)c1Cl + Cl (hydrogen chloride),chlorination of the aromatic ring,-94.4,-92.9
N#Cc1cc(O)no1 + O[N+](=O)[O-] (nitric acid) ⇌ N#Cc1onc(O)c1[N+](=O)[O-] + O (water),nitration of the aromatic ring with nitric acid,-82.7,-76.1
N#Cc1cc([N+](=O)[O-])on1 + ClCl (chlorine) ⇌ N#Cc1noc([N+](=O)[O-])c1Cl + Cl (hydrogen chloride),chlorination of the aromatic ring,-86.7,-84.6
NC(=O)c1cc(-c2ccccc2)no1 + O[N+](=O)[O-] (nitric acid) ⇌ NC(=O)c1onc(-c2ccccc2)c1[N+](=O)[O-] + O (water),nitration of the aromatic ring with nitric acid,-71.3,-62.9